Geometry, computed (gas phase, Å, at the energy minimum):

24
C9H13NO
C 2.0062 -1.2784 -1.7993
H 0.8397 -2.3465 -0.3661
H -2.6637 0.7917 -0.9481
C 0.5677 -0.3311 1.5202
C 0.6562 -1.7013 -1.2250
H -0.5996 2.1603 0.9101
C -0.1937 -0.5218 -0.8615
O 2.8153 -0.6296 -0.8356
H -2.7598 0.0236 1.4113
N 2.2141 1.6013 2.1723
C -1.1266 1.2732 0.5801
H 1.1526 -1.2237 1.3159
H -0.7990 -0.1083 -1.6606
C 1.4976 0.7330 1.9080
H -2.6575 2.5286 -0.4083
C -2.3899 1.5070 -0.1882
H 0.1358 -2.3036 -1.9721
C -2.4649 1.0492 1.2425
H 2.4731 0.2557 -0.6901
H 1.8612 -0.6454 -2.6794
H 2.5631 -2.1605 -2.1098
H -2.7875 1.7532 1.9936
C -0.2503 0.1010 0.3217
H -0.0904 -0.5278 2.3685
SMILES: N#CC/C(=C\CCO)C1CC1